**Enthalpies of isomers of C7H13NOSi (calculated, gas phase, 298.15 K, ±0.8 kJ/mol)**

| isomer | enthalpy above the lowest of these (kJ/mol) |
| --- | --- |
| O=C1N[C@@H]([SiH3])[C@@H]1C1CCC1 | 0 |
| O=C1N[C@@H]([SiH3])[C@H]1C1CCC1 | 5 |